**Geometry, computed (gas phase, Å, at the energy minimum)**

26
C8H14FNOS
O -1.0801 0.9650 -3.0052
C 1.0539 1.7818 1.5708
F 2.2725 1.1208 1.4446
H -1.6701 0.4062 -3.5147
H 0.9949 -3.2990 0.3621
H -1.5884 0.5750 0.7695
C -0.6362 -2.0873 -0.1964
H -1.6517 -2.0640 -0.5758
H 1.0936 1.7177 -2.1244
H 0.4938 -0.6309 -1.9766
H -1.2963 -0.7846 1.8093
C -0.0200 -3.2539 -0.0121
H 0.5842 0.1870 2.8547
C -0.7924 -0.0295 1.2043
H 1.2225 2.6141 2.2535
C 1.0707 1.2283 -1.1517
H 2.0791 0.8971 -0.9131
H -0.6567 1.4208 2.7654
H 1.0125 -0.9370 0.4448
N -1.2288 0.4324 -1.6724
C 0.0313 0.8258 2.1623
S 0.6300 2.5573 -0.0059
H -0.5110 -4.1916 -0.2293
C 0.1063 0.0496 -1.2152
C -0.0070 -0.7550 0.0928
H -1.5065 1.2540 -1.1415
SMILES: C=C[C@@H]1CC[C@@H](F)SC[C@@H]1NO